# Electron affinities of radicals (computed, gas phase, 298.15 K, ±0.6 kcal/mol)

{"radical": "COC([O])(Cc1ccco1)[Si](C)(C)C", "anion": "COC([O-])(Cc1ccco1)[Si](C)(C)C", "electron_affinity_kcal_per_mol": 48.5}
{"radical": "COC([O])(Cc1ccc(F)cc1)[Si](C)(C)C", "anion": "COC([O-])(Cc1ccc(F)cc1)[Si](C)(C)C", "electron_affinity_kcal_per_mol": 51.0}
{"radical": "COC([O])(Cc1ccccc1)C(C)C", "anion": "COC([O-])(Cc1ccccc1)C(C)C", "electron_affinity_kcal_per_mol": 61.7}